**Bond lengths and angles, calculated (isolated molecules, atoms numbered as in the SMILES, hydrogens last)**

NNc1cncnc1NN:

{"bond": "N1-N2", "length_angstrom": 1.412}
{"bond": "N2-C3", "length_angstrom": 1.400}
{"bond": "C3:C4", "length_angstrom": 1.376}
{"bond": "C4:N5", "length_angstrom": 1.351}
{"bond": "N5:C6", "length_angstrom": 1.317}
{"bond": "C6:N7", "length_angstrom": 1.344}
{"bond": "N7:C8", "length_angstrom": 1.320}
{"bond": "C8-N9", "length_angstrom": 1.379}
{"bond": "N9-N10", "length_angstrom": 1.414}
{"bond": "C8:C3", "length_angstrom": 1.417}

{"angle": "N1-N2-C3", "value_degrees": 118.5}
{"angle": "N2-C3-C4", "value_degrees": 125.8}
{"angle": "N2-C3-C8", "value_degrees": 118.2}
{"angle": "C4-C3-C8", "value_degrees": 115.8}
{"angle": "C3-C4-N5", "value_degrees": 122.7}
{"angle": "C4-N5-C6", "value_degrees": 115.9}
{"angle": "N5-C6-N7", "value_degrees": 127.0}
{"angle": "C6-N7-C8", "value_degrees": 116.4}
{"angle": "N7-C8-N9", "value_degrees": 119.6}
{"angle": "N7-C8-C3", "value_degrees": 122.1}
{"angle": "N9-C8-C3", "value_degrees": 118.4}
{"angle": "C8-N9-N10", "value_degrees": 118.8}

NNc1cncnc1S(=O)(=O)Nc1cccc(Sc2nnsn2)c1:

{"bond": "N1-N2", "length_angstrom": 1.412}
{"bond": "N2-C3", "length_angstrom": 1.368}
{"bond": "C3:C4", "length_angstrom": 1.417}
{"bond": "C4:N5", "length_angstrom": 1.320}
{"bond": "N5:C6", "length_angstrom": 1.341}
{"bond": "C6:N7", "length_angstrom": 1.320}
{"bond": "N7:C8", "length_angstrom": 1.336}
{"bond": "C8-S9", "length_angstrom": 1.777}
{"bond": "S9=O10", "length_angstrom": 1.431}
{"bond": "S9=O11", "length_angstrom": 1.419}
{"bond": "S9-N12", "length_angstrom": 1.654}
{"bond": "N12-C13", "length_angstrom": 1.425}
{"bond": "C13:C14", "length_angstrom": 1.394}
{"bond": "C14:C15", "length_angstrom": 1.389}
{"bond": "C15:C16", "length_angstrom": 1.391}
{"bond": "C16:C17", "length_angstrom": 1.392}
{"bond": "C17-S18", "length_angstrom": 1.771}
{"bond": "S18-C19", "length_angstrom": 1.748}
{"bond": "C19:N20", "length_angstrom": 1.377}
{"bond": "N20:N21", "length_angstrom": 1.294}
{"bond": "N21:S22", "length_angstrom": 1.650}
{"bond": "S22:N23", "length_angstrom": 1.615}
{"bond": "C17:C24", "length_angstrom": 1.391}
{"bond": "C8:C3", "length_angstrom": 1.398}
{"bond": "C24:C13", "length_angstrom": 1.389}
{"bond": "N23:C19", "length_angstrom": 1.320}

{"angle": "N1-N2-C3", "value_degrees": 116.2}
{"angle": "N2-C3-C4", "value_degrees": 121.2}
{"angle": "N2-C3-C8", "value_degrees": 125.0}
{"angle": "C4-C3-C8", "value_degrees": 113.7}
{"angle": "C3-C4-N5", "value_degrees": 123.4}
{"angle": "C4-N5-C6", "value_degrees": 116.9}
{"angle": "N5-C6-N7", "value_degrees": 125.5}
{"angle": "C6-N7-C8", "value_degrees": 117.3}
{"angle": "N7-C8-S9", "value_degrees": 111.6}
{"angle": "N7-C8-C3", "value_degrees": 123.2}
{"angle": "S9-C8-C3", "value_degrees": 125.0}
{"angle": "C8-S9-O10", "value_degrees": 107.9}
{"angle": "C8-S9-O11", "value_degrees": 110.0}
{"angle": "C8-S9-N12", "value_degrees": 102.5}

NNc1cnco1:

{"bond": "N1-N2", "length_angstrom": 1.413}
{"bond": "N2-C3", "length_angstrom": 1.380}
{"bond": "C3:C4", "length_angstrom": 1.355}
{"bond": "C4:N5", "length_angstrom": 1.399}
{"bond": "N5:C6", "length_angstrom": 1.282}
{"bond": "C6:O7", "length_angstrom": 1.367}
{"bond": "O7:C3", "length_angstrom": 1.358}

{"angle": "N1-N2-C3", "value_degrees": 115.6}
{"angle": "N2-C3-C4", "value_degrees": 134.7}
{"angle": "N2-C3-O7", "value_degrees": 116.3}
{"angle": "C4-C3-O7", "value_degrees": 108.9}
{"angle": "C3-C4-N5", "value_degrees": 108.1}
{"angle": "C4-N5-C6", "value_degrees": 104.6}
{"angle": "N5-C6-O7", "value_degrees": 114.6}
{"angle": "C6-O7-C3", "value_degrees": 103.8}

NNc1cnn(B(O)O)c1:

{"bond": "N1-N2", "length_angstrom": 1.415}
{"bond": "N2-C3", "length_angstrom": 1.397}
{"bond": "C3:C4", "length_angstrom": 1.420}
{"bond": "C4:N5", "length_angstrom": 1.320}
{"bond": "N5:N6", "length_angstrom": 1.356}
{"bond": "N6-B7", "length_angstrom": 1.454}
{"bond": "B7-O8", "length_angstrom": 1.356}
{"bond": "B7-O9", "length_angstrom": 1.351}
{"bond": "N6:C10", "length_angstrom": 1.371}
{"bond": "C10:C3", "length_angstrom": 1.372}

{"angle": "N1-N2-C3", "value_degrees": 116.5}
{"angle": "N2-C3-C4", "value_degrees": 126.5}
{"angle": "N2-C3-C10", "value_degrees": 128.7}
{"angle": "C4-C3-C10", "value_degrees": 104.7}
{"angle": "C3-C4-N5", "value_degrees": 111.4}
{"angle": "C4-N5-N6", "value_degrees": 105.6}
{"angle": "N5-N6-B7", "value_degrees": 118.5}
{"angle": "N5-N6-C10", "value_degrees": 111.3}
{"angle": "B7-N6-C10", "value_degrees": 130.2}
{"angle": "N6-B7-O8", "value_degrees": 117.3}
{"angle": "N6-B7-O9", "value_degrees": 119.5}
{"angle": "O8-B7-O9", "value_degrees": 123.2}
{"angle": "N6-C10-C3", "value_degrees": 107.0}

NNc1cnn(Cc2ccc3nnccc3c2)n1:

{"bond": "N1-N2", "length_angstrom": 1.417}
{"bond": "N2-C3", "length_angstrom": 1.387}
{"bond": "C3:C4", "length_angstrom": 1.406}
{"bond": "C4:N5", "length_angstrom": 1.332}
{"bond": "N5:N6", "length_angstrom": 1.318}
{"bond": "N6-C7", "length_angstrom": 1.448}
{"bond": "C7-C8", "length_angstrom": 1.506}
{"bond": "C8:C9", "length_angstrom": 1.423}
{"bond": "C9:C10", "length_angstrom": 1.366}
{"bond": "C10:C11", "length_angstrom": 1.418}
{"bond": "C11:N12", "length_angstrom": 1.364}
{"bond": "N12:N13", "length_angstrom": 1.301}
{"bond": "N13:C14", "length_angstrom": 1.360}
{"bond": "C14:C15", "length_angstrom": 1.370}
{"bond": "C15:C16", "length_angstrom": 1.403}
{"bond": "C16:C17", "length_angstrom": 1.417}
{"bond": "N6:N18", "length_angstrom": 1.339}
{"bond": "N18:C3", "length_angstrom": 1.330}
{"bond": "C17:C8", "length_angstrom": 1.369}
{"bond": "C16:C11", "length_angstrom": 1.411}

{"angle": "N1-N2-C3", "value_degrees": 117.0}
{"angle": "N2-C3-C4", "value_degrees": 128.8}
{"angle": "N2-C3-N18", "value_degrees": 122.4}
{"angle": "C4-C3-N18", "value_degrees": 108.8}
{"angle": "C3-C4-N5", "value_degrees": 108.1}
{"angle": "C4-N5-N6", "value_degrees": 104.1}
{"angle": "N5-N6-C7", "value_degrees": 121.8}
{"angle": "N5-N6-N18", "value_degrees": 115.7}
{"angle": "C7-N6-N18", "value_degrees": 121.6}
{"angle": "N6-C7-C8", "value_degrees": 111.6}
{"angle": "C7-C8-C9", "value_degrees": 119.4}
{"angle": "C7-C8-C17", "value_degrees": 120.5}
{"angle": "C9-C8-C17", "value_degrees": 120.1}
{"angle": "C8-C9-C10", "value_degrees": 120.8}

NNc1cnnc(C(F)(F)F)c1OC(F)(F)F:

{"bond": "N1-N2", "length_angstrom": 1.403}
{"bond": "N2-C3", "length_angstrom": 1.363}
{"bond": "C3:C4", "length_angstrom": 1.411}
{"bond": "C4:N5", "length_angstrom": 1.321}
{"bond": "N5:N6", "length_angstrom": 1.333}
{"bond": "N6:C7", "length_angstrom": 1.324}
{"bond": "C7-C8", "length_angstrom": 1.517}
{"bond": "C8-F9", "length_angstrom": 1.340}
{"bond": "C8-F10", "length_angstrom": 1.338}
{"bond": "C8-F11", "length_angstrom": 1.319}
{"bond": "C7:C12", "length_angstrom": 1.390}
{"bond": "C12-O13", "length_angstrom": 1.391}
{"bond": "O13-C14", "length_angstrom": 1.358}
{"bond": "C14-F15", "length_angstrom": 1.321}
{"bond": "C14-F16", "length_angstrom": 1.347}
{"bond": "C14-F17", "length_angstrom": 1.313}
{"bond": "C12:C3", "length_angstrom": 1.386}

{"angle": "N1-N2-C3", "value_degrees": 118.1}
{"angle": "N2-C3-C4", "value_degrees": 122.9}
{"angle": "N2-C3-C12", "value_degrees": 122.5}
{"angle": "C4-C3-C12", "value_degrees": 114.6}
{"angle": "C3-C4-N5", "value_degrees": 124.2}
{"angle": "C4-N5-N6", "value_degrees": 120.3}
{"angle": "N5-N6-C7", "value_degrees": 118.6}
{"angle": "N6-C7-C8", "value_degrees": 115.9}
{"angle": "N6-C7-C12", "value_degrees": 123.8}
{"angle": "C8-C7-C12", "value_degrees": 120.3}
{"angle": "C7-C8-F9", "value_degrees": 111.1}
{"angle": "C7-C8-F10", "value_degrees": 110.3}
{"angle": "C7-C8-F11", "value_degrees": 112.2}
{"angle": "F9-C8-F10", "value_degrees": 107.2}